Computed effects of one substituent (isolated molecules, 298.15 K, ±2 kJ/mol):

Bond dissociation enthalpy:

substituent	molecule	product	bond dissociation enthalpy (kJ/mol)
carbamoyl	CC(=O)CC(=O)Nc1cccc(C(N)=O)c1	CC(=O)CC(=O)Nc1[c]c(C(N)=O)ccc1 + [H]	461
dimethylamino	CC(=O)CC(=O)Nc1cccc(N(C)C)c1	CC(=O)CC(=O)Nc1[c]c(N(C)C)ccc1 + [H]	465
tert-butyl	CC(=O)CC(=O)Nc1cccc(C(C)(C)C)c1	CC(=O)CC(=O)Nc1[c]c(C(C)(C)C)ccc1 + [H]	467
cyclopropyl	CC(=O)CC(=O)Nc1cccc(C2CC2)c1	CC(=O)CC(=O)Nc1[c]c(C2CC2)ccc1 + [H]	470
vinyl	C=Cc1cccc(NC(=O)CC(C)=O)c1	C=Cc1[c]c(NC(=O)CC(C)=O)ccc1 + [H]	471
methoxy	COc1cccc(NC(=O)CC(C)=O)c1	COc1[c]c(NC(=O)CC(C)=O)ccc1 + [H]	471
ethyl	CCc1cccc(NC(=O)CC(C)=O)c1	CCc1[c]c(NC(=O)CC(C)=O)ccc1 + [H]	473
hydroxymethyl	CC(=O)CC(=O)Nc1cccc(CO)c1	CC(=O)CC(=O)Nc1[c]c(CO)ccc1 + [H]	474
aminomethyl	CC(=O)CC(=O)Nc1cccc(CN)c1	CC(=O)CC(=O)Nc1[c]c(CN)ccc1 + [H]	474
H	CC(=O)CC(=O)Nc1ccccc1	CC(=O)CC(=O)Nc1[c]cccc1 + [H]	474
amino	CC(=O)CC(=O)Nc1cccc(N)c1	CC(=O)CC(=O)Nc1[c]c(N)ccc1 + [H]	476
acetoxy	CC(=O)CC(=O)Nc1cccc(OC(C)=O)c1	CC(=O)CC(=O)Nc1[c]c(OC(C)=O)ccc1 + [H]	479
carboxy	CC(=O)CC(=O)Nc1cccc(C(=O)O)c1	CC(=O)CC(=O)Nc1[c]c(C(=O)O)ccc1 + [H]	480
chloro	CC(=O)CC(=O)Nc1cccc(Cl)c1	CC(=O)CC(=O)Nc1[c]c(Cl)ccc1 + [H]	480
bromo	CC(=O)CC(=O)Nc1cccc(Br)c1	CC(=O)CC(=O)Nc1[c]c(Br)ccc1 + [H]	480
ethynyl	C#Cc1cccc(NC(=O)CC(C)=O)c1	C#Cc1[c]c(NC(=O)CC(C)=O)ccc1 + [H]	480
trifluoromethyl	CC(=O)CC(=O)Nc1cccc(C(F)(F)F)c1	CC(=O)CC(=O)Nc1[c]c(C(F)(F)F)ccc1 + [H]	481
cyano	CC(=O)CC(=O)Nc1cccc(C#N)c1	CC(=O)CC(=O)Nc1[c]c(C#N)ccc1 + [H]	483
fluoro	CC(=O)CC(=O)Nc1cccc(F)c1	CC(=O)CC(=O)Nc1[c]c(F)ccc1 + [H]	484
nitro	CC(=O)CC(=O)Nc1cccc([N+](=O)[O-])c1	CC(=O)CC(=O)Nc1[c]c([N+](=O)[O-])ccc1 + [H]	487

Proton affinity:

substituent	molecule	product	proton affinity (kJ/mol)
trifluoromethyl	NNC(=S)NC(F)(F)F	NNC(=[SH+])NC(F)(F)F	874
ethynyl	C#CNC(=S)NN	C#CNC(=[SH+])NN	895
methoxycarbonyl	COC(=O)NC(=S)NN	COC(=O)NC(=[SH+])NN	897
H	NNC(N)=S	NNC(N)=[SH+]	911
methylthio	CSNC(=S)NN	CSNC(=[SH+])NN	917
trimethylsilyl	C[Si](C)(C)NC(=S)NN	C[Si](C)(C)NC(=[SH+])NN	935
dimethylamino	CN(C)NC(=S)NN	CN(C)NC(=[SH+])NN	938
benzyl	NNC(=S)NCc1ccccc1	NNC(=[SH+])NCc1ccccc1	942